# Isomers (calculated, isolated molecules, 298.15 K)

## CH3FN2 (±0.6 kJ/mol)

isomer: relative enthalpy (kJ/mol)
- N/N=C/F: 17.6
- N/N=C\F: 0.0

## C6H13NO2 (±0.8 kJ/mol)

- CO/C=C(\O)CN(C)C: 0.0
- CO/C=C(/O)CN(C)C: 0.4

## C4H9O7P (±2 kJ/mol)

- COC(=O)[C@H](CO)OP(=O)(O)O: 54.3
- O=C(O)C[C@H](CO)OP(=O)(O)O: 0.0
- COC(=O)[C@H](O)COP(=O)(O)O: 64.5